**Heats of reaction, computed (isolated molecules, 298.15 K, ±2 to 5 kJ/mol)**

reaction	type	heat of reaction (kJ/mol)	ΔG (kJ/mol)
NC(=O)c1sncc1CC(=O)c1cccc2nnsc12 + water, O → NC(=O)c1sncc1CC(O)(O)c1cccc2nnsc12	hydration of the carbonyl group	-35	17
NC(=O)c1sncc1CC(=O)c1cccc2nnsc12 + nitric acid, O[N+](=O)[O-] → NC(=O)c1sncc1CC(=O)c1cc([N+](=O)[O-])cc2nnsc12 + water, O	nitration of the aromatic ring with nitric acid	-115	-110
NC(=O)n1ccnc1 + nitric acid, O[N+](=O)[O-] → NC(=O)n1ccnc1[N+](=O)[O-] + water, O	nitration of the aromatic ring with nitric acid	-88	-80
NC(=O)n1ccnc1 + nitric acid, O[N+](=O)[O-] → NC(=O)n1cncc1[N+](=O)[O-] + water, O	nitration of the aromatic ring with nitric acid	-97	-90
NC(=O)n1ccnn1 + water, O → ammonia, N + O=C(O)n1ccnn1	hydrolysis of the C(=O)-N bond	26	28
NC(=O)n1ccnn1 + chlorine, ClCl → NC(=O)n1nncc1Cl + hydrogen chloride, Cl	chlorination of the aromatic ring	-87	-85
NC(=O)n1cnc(NC(=O)c2cccc3c2CCSC3)c1 + hydrogen peroxide, OO → NC(=O)n1cnc(NC(=O)c2cccc3c2CCS(=O)C3)c1 + water, O	oxidation of the sulfur atom with hydrogen peroxide	-237	-226